# Calculated bond dissociation enthalpy by substituent (isolated molecules, 298.15 K, ±0.6 kcal/mol)

substituent: molecule, product, bond dissociation enthalpy (kcal/mol)
methylthio: COP(=O)(OC)OCC(=O)OCSC, [CH2]OP(=O)(OC)OC + CSCO[C]=O, 91.0
vinyl: C=CCOC(=O)COP(=O)(OC)OC, C=CCO[C]=O + [CH2]OP(=O)(OC)OC, 91.8
methylsulfonyl: COP(=O)(OC)OCC(=O)OCS(C)(=O)=O, [CH2]OP(=O)(OC)OC + CS(=O)(=O)CO[C]=O, 95.2
carbamoyl: COP(=O)(OC)OCC(=O)OCC(N)=O, [CH2]OP(=O)(OC)OC + NC(=O)CO[C]=O, 96.7
H: COC(=O)COP(=O)(OC)OC, CO[C]=O + [CH2]OP(=O)(OC)OC, 91.9
acetyl: COP(=O)(OC)OCC(=O)OCC(C)=O, [CH2]OP(=O)(OC)OC + CC(=O)CO[C]=O, 92.4
tert-butyl: COP(=O)(OC)OCC(=O)OCC(C)(C)C, [CH2]OP(=O)(OC)OC + CC(C)(C)CO[C]=O, 91.3
chloro: COP(=O)(OC)OCC(=O)OCCl, [CH2]OP(=O)(OC)OC + O=[C]OCCl, 92.5

nitro: O=[N+]([O-])c1ccc2ccc(Cl)cc2n1, O=[N+]([O-])c1ccc2ccc(Cl)[c]c2n1 + [H], 117.4
carbamoyl: NC(=O)c1ccc2ccc(Cl)cc2n1, NC(=O)c1ccc2ccc(Cl)[c]c2n1 + [H], 116.6
hydroxy: Oc1ccc2ccc(Cl)cc2n1, Oc1ccc2ccc(Cl)[c]c2n1 + [H], 116.6
chloro: Clc1ccc2ccc(Cl)nc2c1, Clc1[c]c2nc(Cl)ccc2cc1 + [H], 117.0
cyano: N#Cc1ccc2ccc(Cl)cc2n1, N#Cc1ccc2ccc(Cl)[c]c2n1 + [H], 117.2
ethynyl: C#Cc1ccc2ccc(Cl)cc2n1, C#Cc1ccc2ccc(Cl)[c]c2n1 + [H], 116.9
H: Clc1ccc2cccnc2c1, Clc1[c]c2ncccc2cc1 + [H], 116.7
fluoro: Fc1ccc2ccc(Cl)cc2n1, Fc1ccc2ccc(Cl)[c]c2n1 + [H], 117.0

bromo: O=C(CBr)Nc1cccc([N+](=O)[O-])c1, O=C([CH]Br)Nc1cccc([N+](=O)[O-])c1 + [H], 93.8
mercapto: O=C(CS)Nc1cccc([N+](=O)[O-])c1, O=C([CH]S)Nc1cccc([N+](=O)[O-])c1 + [H], 88.8
methyl: CCC(=O)Nc1cccc([N+](=O)[O-])c1, C[CH]C(=O)Nc1cccc([N+](=O)[O-])c1 + [H], 93.0
chloro: O=C(CCl)Nc1cccc([N+](=O)[O-])c1, O=C([CH]Cl)Nc1cccc([N+](=O)[O-])c1 + [H], 92.8
ethyl: CCCC(=O)Nc1cccc([N+](=O)[O-])c1, CC[CH]C(=O)Nc1cccc([N+](=O)[O-])c1 + [H], 93.7
methoxy: COCC(=O)Nc1cccc([N+](=O)[O-])c1, CO[CH]C(=O)Nc1cccc([N+](=O)[O-])c1 + [H], 88.6
hydroxymethyl: O=C(CCO)Nc1cccc([N+](=O)[O-])c1, O=C([CH]CO)Nc1cccc([N+](=O)[O-])c1 + [H], 95.9
acetamido: CC(=O)NCC(=O)Nc1cccc([N+](=O)[O-])c1, CC(=O)N[CH]C(=O)Nc1cccc([N+](=O)[O-])c1 + [H], 85.8